**Computed electron affinities of radicals (gas phase, 298.15 K, ±2 kJ/mol)**

| radical | anion | electron affinity (kJ/mol) |
| --- | --- | --- |
| CCC=CC(=O)CC[NH] | CCC=CC(=O)CC[NH-] | 109 |
| [NH]CC1CCC(=O)C([N+](=O)[O-])C1 | [NH-]CC1CCC(=O)C([N+](=O)[O-])C1 | 133 |
| CSCN(C)C(=O)[CH]O | CSCN(C)C(=O)[CH-]O | 134 |
| CCC=CC(=O)[CH]CN | CCC=CC(=O)[CH-]CN | 196 |
| [O]N=Cc1cnccn1 | [O-]N=Cc1cnccn1 | 220 |
| NCC1C[CH]C(=O)C([N+](=O)[O-])C1 | NCC1C[CH-]C(=O)C([N+](=O)[O-])C1 | 224 |
| CC(=O)[C](O)C(=O)OCBr | CC(=O)[C-](O)C(=O)OCBr | 249 |
| CSCN(C)C(=O)C[O] | CSCN(C)C(=O)C[O-] | 259 |
| [CH2]C(=O)C(O)C(=O)OCBr | [CH2-]C(=O)C(O)C(=O)OCBr | 262 |
| CC(=O)C([O])C(=O)OCBr | CC(=O)C([O-])C(=O)OCBr | 291 |